## Proton affinities, calculated (isolated molecules, 298.15 K, ±0.5 kcal/mol)

### COC(=O)OCc1ccc(N)cc1

{"ion_formed": "COC(=O)OCc1ccc([NH3+])cc1", "atom": "N", "proton_affinity_kcal_per_mol": 210.2}
{"ion_formed": "COC(=[OH+])OCc1ccc(N)cc1", "atom": "O", "proton_affinity_kcal_per_mol": 207.1}
{"ion_formed": "C[OH+]C(=O)OCc1ccc(N)cc1", "atom": "O", "proton_affinity_kcal_per_mol": 184.9}

### CC(=O)OC1CCC(C(C)=O)CC1

{"ion_formed": "CC(=O)OC1CCC(C(C)=[OH+])CC1", "atom": "O", "proton_affinity_kcal_per_mol": 210.1}

### CN(C)CSC(=O)Cc1ccc([N+](=O)[O-])cc1

{"ion_formed": "C[NH+](C)CSC(=O)Cc1ccc([N+](=O)[O-])cc1", "atom": "N", "proton_affinity_kcal_per_mol": 224.5}

### OCC1CN(CO)CCO1

{"ion_formed": "OCC1CN(CO)CC[OH+]1", "atom": "O", "proton_affinity_kcal_per_mol": 204.6}

### C#Cc1cccc(CC)n1

{"ion_formed": "C#Cc1cccc(CC)[nH+]1", "atom": "N", "proton_affinity_kcal_per_mol": 227.8}

### O=C(O)CC=C=CC1CC1

{"ion_formed": "OC(=[OH+])CC=C=CC1CC1", "atom": "O", "proton_affinity_kcal_per_mol": 202.4}

### COC(=O)C1CC(=O)N(N(C)C)C1

{"ion_formed": "COC(=O)C1CC(=[OH+])N(N(C)C)C1", "atom": "O", "proton_affinity_kcal_per_mol": 224.4}
{"ion_formed": "COC(=O)C1CC(=O)N([NH+](C)C)C1", "atom": "N", "proton_affinity_kcal_per_mol": 222.9}
{"ion_formed": "COC(=[OH+])C1CC(=O)N(N(C)C)C1", "atom": "O", "proton_affinity_kcal_per_mol": 202.2}

### c1cc2c(s1)CCCN2

{"ion_formed": "c1cc2c(s1)CCC[NH2+]2", "atom": "N", "proton_affinity_kcal_per_mol": 220.4}